## Proton affinities (computed, gas phase, 298.15 K, from a machine-learned potential, ±0.6 kcal/mol)

### CC(=O)Oc1cccc(S(=O)(=O)NCS)c1

ion formed: atom | proton affinity (kcal/mol)
CC(=[OH+])Oc1cccc(S(=O)(=O)NCS)c1: O | 201.2
CC(=O)Oc1cccc(S(=O)(=[OH+])NCS)c1: O | 196.4
CC(=O)Oc1cccc(S(=O)(=O)NC[SH2+])c1: S | 195.6

### C=CC(CC)SC=COC

C=CC(CC)[SH+]C=COC: S | 207.8
C=CC(CC)SC=C[OH+]C: O | 195.7